**Car of single atoms of Cl and Na, Na14Cl12, calculated**

Start (Å):
Cl -8.17 0.03 -0.09
Na -5.68 -0.05 -0.06
Na -3.37 0.09 -0.03
Cl -0.95 -0.02 -0.06
Na 1.43 0.00 -0.03
Na 3.82 -0.03 0.10
Cl 6.32 -0.02 -0.06
Cl 8.11 0.50 0.06
Na 8.16 2.86 -0.01
Cl 6.21 3.29 0.11
Cl 3.96 3.54 0.04
Na 2.91 5.80 0.04
Cl 1.04 6.55 0.03
Na -1.38 6.59 0.00
Cl -3.54 5.99 0.05
Na -4.71 3.96 0.02
Na -6.60 3.33 0.01
Cl -8.14 2.49 -0.06
Cl -2.58 -2.47 -0.03
Na -7.11 -2.41 0.05
Cl -6.16 -4.43 0.06
Cl -3.78 -4.41 -0.08
Na 7.22 -2.45 -0.00
Na 2.67 -2.41 -0.04
Na 3.76 -4.47 0.01
Na 6.08 -4.40 0.03

Relaxed: Na14Cl12
Energy released: 31.7 eV, ±2%

Heated to 2200 K, 1.5 ps at each temperature: Na12Cl12 and Na2

**Cube of single atoms of F and Li, Li9F9**

Start (Å):
Li (1.73, -0.07, -0.04); F (3.51, -0.15, 0.05); Li (3.71, 1.44, 0.03); F (3.76, 3.32, -0.04); Li (2.39, 3.67, 0.04); F (0.55, 3.68, 0.02); Li (0.04, 2.48, -0.06); F (0.01, -0.04, 2.75); Li (2.52, 0.02, 3.70); F (3.68, 0.49, 3.72); Li (3.71, 2.31, 3.79); F (3.39, 3.74, 3.75); Li (1.67, 3.76, 3.66); F (-0.02, 3.47, 3.75); Li (0.05, 1.65, 3.70); F (3.69, 0.09, 1.84); Li (3.71, 3.70, 1.77); F (0.02, 3.69, 1.84)

Relaxed: Li9F9
Energy released: 23.2 eV, ±2%

Relaxed positions (Å):
Li (1.12, 1.28, 1.06); F (2.19, 1.28, -0.38); Li (3.81, 1.56, 0.32); F (3.72, 3.33, 0.19); Li (2.31, 3.04, -0.95); F (0.92, 4.06, -1.07); Li (0.38, 4.14, 0.49); F (1.13, 0.01, 2.28); Li (2.84, -0.17, 2.67); F (2.77, 0.26, 4.38); Li (3.60, 1.76, 3.93); F (2.96, 3.39, 3.65); Li (1.17, 3.18, 3.59); F (0.24, 2.01, 4.39); Li (0.96, 0.48, 4.07); F (3.79, 1.27, 2.09); Li (3.10, 3.27, 1.87); F (1.12, 3.10, 1.70)

**Ladder of single atoms of H and N, H8N8**

Start (Å):
H -0.03 0.84 0.11
N -0.12 1.70 -0.06
H 0.01 2.78 0.04
N -0.05 3.59 0.13
H 0.00 4.49 0.03
N 0.01 5.37 0.07
H 1.86 -0.14 0.04
N 1.83 0.88 -0.07
H 1.93 1.76 -0.07
N 1.87 2.65 0.04
H 1.87 3.56 -0.10
N 1.85 4.62 0.02
H 1.92 5.31 -0.02
N 1.01 1.01 -0.06
H 0.94 2.86 0.11
N 0.92 4.52 0.06

Relaxed: H3N4, H2N3 and H3N (ammonia)
Energy released: 6908 kJ/mol, ±2%

Relaxed positions (Å):
H (-1.02, 0.30, -0.18); N (-0.17, 0.79, 0.07); H (-0.01, 2.83, 0.66); N (-0.16, 3.83, 0.89); H (-0.65, 5.90, 0.62); N (-0.26, 5.73, -0.31); H (2.33, 0.68, -1.65); N (1.95, 0.61, -0.71); H (2.87, 1.98, 1.34); N (3.04, 2.97, 1.25); H (2.58, 3.26, 0.39); N (0.85, 3.89, -1.17); H (1.00, 4.59, -1.90); N (0.71, 0.52, -0.79); H (2.58, 3.43, 2.02); N (0.18, 4.50, -0.25)

**Pair of linked rings of single atoms of C and Mg, C12Mg12**

Start (Å):
Mg 4.09 0.08 -0.07
Mg 3.32 2.10 -0.00
Mg 1.99 3.36 0.01
Mg -0.06 3.96 -0.02
Mg -2.08 3.52 -0.07
Mg -3.36 1.85 -0.03
Mg -3.82 -0.04 0.00
Mg -3.48 -1.90 -0.05
Mg -1.99 -3.62 -0.09
Mg 0.01 -3.84 0.04
Mg 1.82 -3.43 -0.00
Mg 3.42 -1.98 -0.01
C 8.23 0.09 0.03
C 7.47 -0.06 1.94
C 5.94 0.05 3.41
C 4.12 -0.01 3.87
C 2.06 -0.01 3.49
C 0.68 0.04 1.98
C 0.14 -0.03 -0.02
C 0.60 0.11 -1.90
C 2.05 0.01 -3.48
C 4.15 0.02 -3.91
C 6.06 0.01 -3.41
C 7.44 -0.05 -1.97

Relaxed: C12Mg12
Energy released: 77.0 eV, ±2%

Relaxed positions (Å):
Mg (3.93, 0.06, -0.30); Mg (2.69, 2.67, -0.61); Mg (0.64, 4.76, -0.67); Mg (-2.15, 5.75, -0.57); Mg (-5.04, 5.05, -0.43); Mg (-7.16, 2.95, -0.50); Mg (-7.94, 0.09, -0.76); Mg (-7.11, -2.74, -1.20); Mg (-4.91, -4.73, -1.49); Mg (-2.04, -5.47, -1.28); Mg (0.81, -4.76, -0.92); Mg (3.03, -2.95, -0.48); C (8.35, 0.94, -0.22); C (8.42, 1.39, 0.93); C (7.87, 1.49, 2.17); C (6.93, 1.17, 2.89); C (5.75, 0.54, 3.12); C (4.79, -0.18, 2.84); C (3.94, -0.94, 2.11); C (3.33, -1.57, 1.22); C (4.54, -1.76, -1.57); C (5.65, -1.22, -1.72); C (6.81, -0.52, -1.61); C (7.69, 0.21, -1.16)

Heated to 2200 K, 1.5 ps at each temperature: C12Mg10 and 2 Mg

**Tree of single atoms of Mg and O, Mg3O9**

Start (Å):
Mg (0.04, 0.03, 0.06); O (0.08, 1.79, -0.00); O (-0.03, 3.53, -0.09); O (0.00, 5.33, -0.05); O (0.00, 7.07, -0.04); O (0.01, 8.89, -0.08); O (-3.75, 3.71, 0.01); O (-1.85, 3.09, 0.03); Mg (1.89, 3.18, 0.03); O (3.80, 3.72, -0.01); Mg (-2.50, 6.92, -0.10); O (2.55, 6.91, 0.10)

Relaxed: Mg3O7 and O2
Energy released: 459 kcal/mol, ±2%

Relaxed positions (Å):
Mg 0.53 -0.23 1.06
O 0.23 1.43 0.47
O -0.45 4.99 -1.05
O -0.86 4.88 0.39
O 1.60 8.21 1.17
O 1.80 6.97 1.68
O -2.98 3.33 -1.77
O -2.12 2.57 -1.39
Mg -0.01 3.11 -0.09
O 1.01 4.62 -0.96
Mg 0.67 6.16 0.25
O 0.81 8.14 0.07

**Wheel of single atoms of N, N26**

Start (Å):
N 3.94 1.51 -0.01
N 3.22 2.62 -0.05
N 2.17 3.78 -0.02
N 0.71 4.20 -0.01
N -0.69 4.20 -0.05
N -2.20 3.68 0.04
N -3.30 2.71 0.03
N -3.96 1.57 0.12
N -4.44 -0.05 0.02
N -4.06 -1.57 -0.02
N -3.40 -2.72 -0.15
N -2.22 -3.80 0.10
N -0.78 -4.24 -0.11
N 0.79 -4.31 -0.06
N 2.41 -3.80 0.04
N 3.29 -2.69 0.02
N 3.91 -1.55 -0.03
N -2.90 -0.01 0.03
N -1.53 -0.03 -0.05
N 0.03 0.11 -0.02
N 1.45 -0.02 0.10
N 2.87 -0.05 -0.03
N -0.03 -2.88 0.10
N -0.02 -1.47 0.07
N -0.17 1.47 -0.10
N -0.02 2.90 -0.00

Relaxed: N8, 2 N6 and 3 N2
Energy released: 1307 kcal/mol, ±2%

Relaxed positions (Å):
N 4.86 1.44 -0.01
N 4.33 2.40 0.01
N 2.86 5.47 0.28
N 1.90 4.91 0.14
N 0.73 4.45 -0.04
N -3.10 4.58 0.25
N -3.23 3.47 0.36
N -3.40 2.27 0.66
N -3.12 -0.79 -0.23
N -4.95 -3.76 -0.58
N -4.00 -3.78 -1.13
N -1.49 -6.36 -0.46
N -1.19 -5.48 0.14
N 0.90 -2.96 -0.12
N 2.09 -3.34 0.62
N 2.99 -3.55 -0.21
N 3.90 -3.78 -0.84
N -3.27 0.33 -0.32
N -3.50 1.52 -0.58
N -0.37 1.19 -0.14
N 0.76 0.66 0.03
N 1.70 0.06 0.18
N 0.03 -2.66 0.72
N -0.85 -2.35 1.37
N -0.33 2.59 -0.15
N 0.81 3.05 -0.01

Heated to 2200 K, 1.5 ps at each temperature: N6 and 10 N2 (nitrogen)